# Conformers (calculated, isolated molecules, atoms numbered as in the SMILES, hydrogens last, ±0.004 eV)

## O=C(CBr)OCS

conformer: shape, energy above the lowest (eV)
1: O1-C2-C3-Br4 105°; O1-C2-O5-C6 -1°; C2-O5-C6-S7 78°; O5-C6-S7-H12 -80°, 0.000
2: O1-C2-C3-Br4 98°; O1-C2-O5-C6 -3°; C2-O5-C6-S7 -76°; O5-C6-S7-H12 79°, 0.006
3: O1-C2-C3-Br4 -14°; O1-C2-O5-C6 -3°; C2-O5-C6-S7 -77°; O5-C6-S7-H12 80°, 0.023
4: O1-C2-C3-Br4 100°; O1-C2-O5-C6 -4°; C2-O5-C6-S7 176°; O5-C6-S7-H12 73°, 0.093
5: O1-C2-C3-Br4 -96°; O1-C2-O5-C6 3°; C2-O5-C6-S7 177°; O5-C6-S7-H12 76°, 0.104

12
O=C(CBr)OCS conformer 1, 0.000 eV
O -0.1927 0.8803 1.1749
C 0.2294 -0.0923 0.6054
C 1.2194 -1.0560 1.1967
Br 0.3064 -2.6911 1.6973
O -0.1145 -0.4512 -0.6391
C -1.0696 0.4082 -1.2703
S -0.3655 1.9311 -1.9116
H 1.9817 -1.3309 0.4770
H 1.6431 -0.6355 2.0989
H -1.4377 -0.1550 -2.1199
H -1.8727 0.6294 -0.5753
H -0.3274 2.5629 -0.7341

12
O=C(CBr)OCS conformer 2, 0.006 eV
O -1.4495 -0.3604 0.0052
C -0.3023 -0.5388 -0.3110
C 0.1327 -1.2991 -1.5317
Br 0.5160 -0.0349 -2.9497
O 0.7537 -0.0882 0.3820
C 0.4218 0.7054 1.5284
S -0.0971 2.3770 1.1310
H 1.0441 -1.8573 -1.3538
H -0.6746 -1.9317 -1.8764
H -0.3453 0.2003 2.1063
H 1.3434 0.7827 2.0934
H -1.3428 2.0449 0.7763

12
O=C(CBr)OCS conformer 3, 0.023 eV
O -0.2514 -1.3019 0.5630
C -0.4064 -0.1168 0.4734
C -0.9581 0.8116 1.5272
Br -1.8106 -0.1338 2.9630
O -0.0770 0.6125 -0.6092
C 0.5434 -0.1333 -1.6641
S 2.2671 -0.5311 -1.3587
H -1.6800 1.4896 1.0856
H -0.1397 1.3896 1.9472
H 0.5156 0.5223 -2.5268
H -0.0247 -1.0390 -1.8477
H 2.0220 -1.5696 -0.5530

12
O=C(CBr)OCS conformer 4, 0.093 eV
O -1.4217 -0.5154 -1.0536
C -0.6844 0.2942 -0.5570
C -0.9477 1.7736 -0.5159
Br -1.6324 2.2381 1.2385
O 0.4829 -0.0038 0.0332
C 0.7615 -1.4117 0.1034
S 2.3846 -1.6707 0.7986
H -0.0401 2.3479 -0.6588
H -1.7131 2.0303 -1.2365
H -0.0106 -1.8981 0.6917
H 0.7641 -1.8352 -0.8977
H 2.0570 -1.3492 2.0541

## CC(=O)O[C@@H](CO)CC#N

1: C1-C2-O4-C5 -175°; C2-O4-C5-C6 -59°; O4-C5-C6-O7 95°; C5-C6-O7-H17 -60°; O4-C5-C8-C9 54°; hydrogen bond O7-H···O3 1.90 Å, 0.000
2: C1-C2-O4-C5 173°; C2-O4-C5-C6 74°; O4-C5-C6-O7 -96°; C5-C6-O7-H17 47°; O4-C5-C8-C9 56°; hydrogen bond O7-H···O3 1.93 Å, 0.018
3: C1-C2-O4-C5 179°; C2-O4-C5-C6 85°; O4-C5-C6-O7 178°; C5-C6-O7-H17 180°; O4-C5-C8-C9 -62°, 0.025
4: C1-C2-O4-C5 -180°; C2-O4-C5-C6 80°; O4-C5-C6-O7 64°; C5-C6-O7-H17 180°; O4-C5-C8-C9 177°, 0.029
5: C1-C2-O4-C5 -176°; C2-O4-C5-C6 156°; O4-C5-C6-O7 -69°; C5-C6-O7-H17 -179°; O4-C5-C8-C9 179°, 0.067

19
CC(=O)O[C@@H](CO)CC#N conformer 1, 0.000 eV
C -2.6296 -0.4489 -0.8777
C -1.1600 -0.5414 -0.6124
O -0.3673 -1.1315 -1.3104
O -0.8346 0.1197 0.5045
C 0.5533 0.2595 0.8847
C 1.2947 -1.0610 1.0980
O 2.0067 -1.5356 -0.0139
C 1.2907 1.1794 -0.0820
C 0.6217 2.4728 -0.2060
N 0.0760 3.4874 -0.2981
H -2.9028 0.5946 -1.0202
H -2.8754 -1.0265 -1.7609
H -3.1798 -0.8201 -0.0163
H 0.4624 0.7512 1.8511
H 0.5777 -1.7962 1.4761
H 2.0352 -0.8911 1.8789
H 1.3579 -1.6596 -0.7173
H 1.3678 0.7163 -1.0623
H 2.3055 1.3310 0.2844

19
CC(=O)O[C@@H](CO)CC#N conformer 2, 0.018 eV
C 2.8325 0.2681 0.1655
C 1.4064 0.7148 0.2288
O 1.0352 1.8339 0.4912
O 0.5687 -0.2953 -0.0514
C -0.8432 -0.0501 0.1137
C -1.4185 0.8268 -0.9963
O -1.4879 2.1886 -0.6630
C -1.4739 -1.4355 0.1017
C -0.9041 -2.3066 1.1286
N -0.4527 -2.9801 1.9518
H 2.9776 -0.5857 0.8230
H 3.4797 1.0878 0.4544
H 3.0647 -0.0512 -0.8486
H -1.0007 0.4372 1.0762
H -0.8296 0.6515 -1.9043
H -2.4421 0.5118 -1.2003
H -0.6379 2.4273 -0.2732
H -2.5448 -1.3431 0.2763
H -1.3294 -1.9001 -0.8742

19
CC(=O)O[C@@H](CO)CC#N conformer 3, 0.025 eV
C -0.8866 -2.7578 -0.9665
C -0.2295 -1.4271 -1.1643
O 0.1179 -0.9585 -2.2154
O -0.0597 -0.8003 0.0231
C 0.5902 0.4745 -0.0217
C -0.4359 1.5466 -0.3256
O 0.2628 2.7802 -0.2995
C 1.2636 0.6717 1.3278
C 0.2999 0.6907 2.4287
N -0.4746 0.7138 3.2860
H -1.8189 -2.6305 -0.4214
H -1.0696 -3.2162 -1.9313
H -0.2391 -3.3943 -0.3669
H 1.3485 0.4689 -0.8028
H -0.8686 1.3490 -1.3070
H -1.2228 1.5139 0.4326
H -0.3539 3.4867 -0.4926
H 1.7980 1.6194 1.3160
H 1.9784 -0.1307 1.5009

19
CC(=O)O[C@@H](CO)CC#N conformer 4, 0.029 eV
C 1.1965 -0.5526 2.8134
C 1.0167 0.2391 1.5546
O 1.7034 1.1597 1.1953
O -0.0434 -0.2165 0.8525
C -0.3182 0.4635 -0.3797
C 0.5962 -0.0159 -1.4861
O 0.3089 -1.3826 -1.7306
C -1.7861 0.1601 -0.6603
C -2.2447 0.8518 -1.8625
N -2.5760 1.4134 -2.8169
H 0.3043 -0.4651 3.4296
H 2.0609 -0.1818 3.3515
H 1.3259 -1.6041 2.5669
H -0.1606 1.5323 -0.2390
H 0.4041 0.5949 -2.3725
H 1.6312 0.1308 -1.1760
H 0.8835 -1.6934 -2.4307
H -1.9119 -0.9121 -0.7962
H -2.3908 0.4784 0.1865

## C1CO[C@@]2(C[C@@H]3CCNC3)CSC[C@@H]2C1

1: O3-C4-C5-C6 40°; C4-C5-C6-C7 -174°; C5 on C4 axial; C11 on C4 equatorial; C13 on C14 equatorial, 0.000
2: O3-C4-C5-C6 68°; C4-C5-C6-C7 -61°; C5 on C4 axial; C11 on C4 equatorial; C13 on C14 equatorial, 0.039
3: O3-C4-C5-C6 66°; C4-C5-C6-C7 87°; C5 on C4 axial; C11 on C4 equatorial; C13 on C14 equatorial, 0.144
4: O3-C4-C5-C6 152°; C4-C5-C6-C7 -78°; C5 on C4 axial; C11 on C4 equatorial; C13 on C14 equatorial, 0.160
5: O3-C4-C5-C6 162°; C4-C5-C6-C7 -151°; C5 on C4 axial; C11 on C4 equatorial; C13 on C14 equatorial, 0.187